**Calculated electron affinities of radicals (isolated molecules, 298.15 K, machine-learned potential, ±0.5 kcal/mol)**

radical,anion,electron affinity (kcal/mol)
CC1C[CH]C(=O)C(Br)C1,CC1C[CH-]C(=O)C(Br)C1,46.7
CC1CCC(=O)[C](Br)C1,CC1CCC(=O)[C-](Br)C1,45.8
[NH]c1nc([N+](=O)[O-])cs1,[NH-]c1nc([N+](=O)[O-])cs1,66.4
[CH2]C(=O)OC(=O)CC(F)F,[CH2-]C(=O)OC(=O)CC(F)F,65.4
CC(=O)OC(=O)[CH]C(F)F,CC(=O)OC(=O)[CH-]C(F)F,74.7
[C]#CC1CN(NC(C)=O)CCO1,[C-]#CC1CN(NC(C)=O)CCO1,80.0
C#CC1CN([N]C(C)=O)CCO1,C#CC1CN([N-]C(C)=O)CCO1,49.9
C#CC1CN(NC([CH2])=O)CCO1,C#CC1CN(NC([CH2-])=O)CCO1,43.0
[CH2]C(=O)NC(CO)C(=O)NCc1ccccc1,[CH2-]C(=O)NC(CO)C(=O)NCc1ccccc1,49.9
CC(=O)[N]C(CO)C(=O)NCc1ccccc1,CC(=O)[N-]C(CO)C(=O)NCc1ccccc1,81.5
CC(=O)N[C](CO)C(=O)NCc1ccccc1,CC(=O)N[C-](CO)C(=O)NCc1ccccc1,43.5
CC(=O)NC(CO)C(=O)[N]Cc1ccccc1,CC(=O)NC(CO)C(=O)[N-]Cc1ccccc1,81.8
[CH2]C(=O)C(O)C(=O)OCO,[CH2-]C(=O)C(O)C(=O)OCO,61.5
CC(=O)[C](O)C(=O)OCO,CC(=O)[C-](O)C(=O)OCO,56.6
CC(=O)C([O])C(=O)OCO,CC(=O)C([O-])C(=O)OCO,67.5
CN(C)COc1cccc([O])c1,CN(C)COc1cccc([O-])c1,52.6
C=C[N]C(=O)NC,C=C[N-]C(=O)NC,50.8
C=CNC(=O)[N]C,C=CNC(=O)[N-]C,60.9
C=CC(F)[N]C=CC(F)(F)F,C=CC(F)[N-]C=CC(F)(F)F,58.8
[CH2]S(=O)(=O)c1ccc(OC)n1[Si](C)(CCCO)CP(C)C,[CH2-]S(=O)(=O)c1ccc(OC)n1[Si](C)(CCCO)CP(C)C,59.2